# Proton affinities of N=CO (calculated, gas phase, 298.15 K, ±0.4 kcal/mol)

{"ion_formed": "[NH2+]=CO", "atom": "N", "proton_affinity_kcal_per_mol": 210.0}
{"ion_formed": "N=C[OH2+]", "atom": "O", "proton_affinity_kcal_per_mol": 165.8}